**Tautomers, calculated (isolated molecules, 298.15 K, from a machine-learned potential, ±0.6 kcal/mol)**

| tautomer A | tautomer B | ΔH (A to B) (kcal/mol) | ΔG (A to B) (kcal/mol) | B at equilibrium (%) |
| --- | --- | --- | --- | --- |
| C=C(O)Nc1cc(S(C)(=O)=O)nc(C2CC2)n1 | CC(=O)Nc1cc(S(C)(=O)=O)nc(C2CC2)n1 | -19.5 | -20.5 | >99 |
| C=C(O)N=c1cc(S(C)(=O)=O)[nH]c(C2CC2)n1 | CC(=O)Nc1cc(S(C)(=O)=O)nc(C2CC2)n1 | -34.3 | -35.3 | >99 |
| C=C(O)N=c1cc(S(C)(=O)=O)nc(C2CC2)[nH]1 | CC(=O)Nc1cc(S(C)(=O)=O)nc(C2CC2)n1 | -31.9 | -32.9 | >99 |
| CC(O)=Nc1cc(S(C)(=O)=O)nc(C2CC2)n1 | CC(=O)Nc1cc(S(C)(=O)=O)nc(C2CC2)n1 | -6.4 | -7.2 | >99 |
| CC(=O)N=c1nc(CN)cc(C)[nH]1 | CC(=O)Nc1nc(C)cc(CN)n1 | -9.6 | -9.5 | >99 |
| C=C1C=C(CN)NC(N=C(C)O)=N1 | CC(=O)Nc1nc(C)cc(CN)n1 | -19.4 | -20.6 | >99 |
| C=C1C=C(CN)N=C(N=C(C)O)N1 | CC(=O)Nc1nc(C)cc(CN)n1 | -19.1 | -20.2 | >99 |
| C=C(O)Nc1nc(C)cc(CN)n1 | CC(=O)Nc1nc(C)cc(CN)n1 | -17.7 | -18.0 | >99 |
| CC(O)=NC1=NC(=O)CC(C#N)=N1 | CC(=O)Nc1nc(O)cc(C#N)n1 | -28.2 | -27.3 | >99 |
| C=C(O)Nc1nc(O)cc(C#N)n1 | CC(=O)Nc1nc(O)cc(C#N)n1 | -17.9 | -18.3 | >99 |
| C=C(O)Nc1nc(=O)cc(C#N)[nH]1 | CC(=O)Nc1nc(O)cc(C#N)n1 | -29.6 | -29.1 | >99 |
| CC(=O)N=c1nc(O)cc(C#N)[nH]1 | CC(=O)Nc1nc(O)cc(C#N)n1 | -11.7 | -11.6 | >99 |
| CC(=O)NC1=NC(=S)CC(=C(C)C)N1 | CC(=O)Nc1nc(S)cc(C(C)C)n1 | -16.2 | -15.1 | >99 |
| CC(O)=NC1=NC(=S)CC(C(C)C)=N1 | CC(=O)Nc1nc(S)cc(C(C)C)n1 | -28.5 | -28.5 | >99 |
| C=C(O)Nc1nc(S)cc(C(C)C)n1 | CC(=O)Nc1nc(S)cc(C(C)C)n1 | -17.2 | -17.6 | >99 |
| C=C(O)NC1=NC(S)=CC(=C(C)C)N1 | CC(=O)Nc1nc(S)cc(C(C)C)n1 | -40.4 | -39.0 | >99 |
| C=C(O)Oc1cc(-c2ccccc2)nc(Br)n1 | CC(=O)Oc1cc(-c2ccccc2)nc(Br)n1 | -20.1 | -21.1 | >99 |
| C=C1N=C(OC(=C)O)C=C(C(C)=O)N1 | CC(=O)Oc1cc(C(C)=O)nc(C)n1 | -39.0 | -40.8 | >99 |
| C=C1N=C(C(C)=O)C=C(OC(C)=O)N1 | CC(=O)Oc1cc(C(C)=O)nc(C)n1 | -25.0 | -25.6 | >99 |
| C=C(O)c1cc(OC(C)=O)nc(C)n1 | CC(=O)Oc1cc(C(C)=O)nc(C)n1 | -7.0 | -7.9 | >99 |
| C=C1N=C(OC(=C)O)C=C(C(=C)O)N1 | CC(=O)Oc1cc(C(C)=O)nc(C)n1 | -51.5 | -53.7 | >99 |
| C=C(O)Oc1cc(C(=C)O)nc([N+](=O)[O-])n1 | CC(=O)Oc1cc(C(C)=O)nc([N+](=O)[O-])n1 | -27.1 | -28.9 | >99 |
| C=C(O)Oc1cc(C(C)=O)nc([N+](=O)[O-])n1 | CC(=O)Oc1cc(C(C)=O)nc([N+](=O)[O-])n1 | -19.6 | -20.6 | >99 |
| C=C(O)c1cc(OC(C)=O)nc([N+](=O)[O-])n1 | CC(=O)Oc1cc(C(C)=O)nc([N+](=O)[O-])n1 | -7.2 | -8.0 | >99 |
| C=C(O)Oc1cc(C(F)(F)F)nc(C2CC2)n1 | CC(=O)Oc1cc(C(F)(F)F)nc(C2CC2)n1 | -19.8 | -20.8 | >99 |